Calculated bond lengths and angles (gas phase, atoms numbered as in the SMILES, hydrogens last):

CP(C)N1CC[C@]2(C(=O)OC(N)=O)CCC[C@H](NN)[C@H]2C1

bond	length (Å)
C1-P2	1.830
P2-C3	1.842
P2-N4	1.709
N4-C5	1.456
C5-C6	1.522
C6-C7	1.537
C7-C8	1.524
C8=O9	1.205
C8-O10	1.362
O10-C11	1.405
C11-N12	1.342
C11=O13	1.196
C7-C14	1.535
C14-C15	1.524
C15-C16	1.525
C16-C17	1.525
C17-N18	1.465
N18-N19	1.423
C17-C20	1.539
C20-C21	1.526
C21-N4	1.463
C20-C7	1.542
C1-H22	1.089
C1-H23	1.090
C1-H24	1.091
C3-H25	1.090
C3-H26	1.091
C3-H27	1.091
C5-H28	1.102
C5-H29	1.089
C6-H30	1.090
C6-H31	1.092
N12-H32	1.002
N12-H33	1.006
C14-H34	1.094
C14-H35	1.089
C15-H36	1.095
C15-H37	1.090
C16-H38	1.095
C16-H39	1.090
C17-H40	1.091
N18-H41	1.009
N19-H42	1.010
N19-H43	1.015
C20-H44	1.098
C21-H45	1.097
C21-H46	1.090

angle	value (degrees)
C1-P2-C3	98.3
C1-P2-N4	101.3
C3-P2-N4	104.5
P2-N4-C5	121.1
P2-N4-C21	114.8
C5-N4-C21	112.3
N4-C5-C6	110.3
C5-C6-C7	111.4
C6-C7-C8	107.8
C6-C7-C14	110.9
C6-C7-C20	108.3
C8-C7-C14	108.6
C8-C7-C20	112.4
C14-C7-C20	108.9

CP(C)N1CC[C@]2(C(=O)OC(N)=O)CCC[C@H](NN)[C@@H]2C1

bond	length (Å)
C1-P2	1.840
P2-C3	1.831
P2-N4	1.701
N4-C5	1.453
C5-C6	1.528
C6-C7	1.548
C7-C8	1.522
C8=O9	1.205
C8-O10	1.360
O10-C11	1.403
C11-N12	1.343
C11=O13	1.196
C7-C14	1.533
C14-C15	1.527
C15-C16	1.525
C16-C17	1.522
C17-N18	1.458
N18-N19	1.428
C17-C20	1.537
C20-C21	1.529
C21-N4	1.454
C20-C7	1.546
C1-H22	1.092
C1-H23	1.090
C1-H24	1.091
C3-H25	1.091
C3-H26	1.091
C3-H27	1.088
C5-H28	1.090
C5-H29	1.095
C6-H30	1.094
C6-H31	1.089
N12-H32	1.002
N12-H33	1.006
C14-H34	1.090
C14-H35	1.092
C15-H36	1.091
C15-H37	1.091
C16-H38	1.095
C16-H39	1.090
C17-H40	1.096
N18-H41	1.015
N19-H42	1.009
N19-H43	1.016
C20-H44	1.092
C21-H45	1.094
C21-H46	1.091

angle	value (degrees)
C1-P2-C3	97.7
C1-P2-N4	106.3
C3-P2-N4	101.2
P2-N4-C5	124.2
P2-N4-C21	117.0
C5-N4-C21	111.4
N4-C5-C6	112.5
C5-C6-C7	112.9
C6-C7-C8	105.3
C6-C7-C14	111.1
C6-C7-C20	110.0
C8-C7-C14	108.9
C8-C7-C20	110.5
C14-C7-C20	110.9

CP(C)N1CC[C@]2(C(=O)OC(N)=O)CCC[C@@H](NN)[C@H]2C1

bond	length (Å)
C1-P2	1.843
P2-C3	1.833
P2-N4	1.693
N4-C5	1.456
C5-C6	1.529
C6-C7	1.547
C7-C8	1.523
C8=O9	1.209
C8-O10	1.358
O10-C11	1.400
C11-N12	1.344
C11=O13	1.197
C7-C14	1.535
C14-C15	1.526
C15-C16	1.525
C16-C17	1.526
C17-N18	1.462
N18-N19	1.430
C17-C20	1.530
C20-C21	1.529
C21-N4	1.457
C20-C7	1.546
C1-H22	1.092
C1-H23	1.090
C1-H24	1.091
C3-H25	1.091
C3-H26	1.088
C3-H27	1.091
C5-H28	1.090
C5-H29	1.092
C6-H30	1.092
C6-H31	1.094
N12-H32	1.002
N12-H33	1.007
C14-H34	1.089
C14-H35	1.095
C15-H36	1.089
C15-H37	1.091
C16-H38	1.094
C16-H39	1.088
C17-H40	1.101
N18-H41	1.014
N19-H42	1.010
N19-H43	1.015
C20-H44	1.097
C21-H45	1.091
C21-H46	1.091

angle	value (degrees)
C1-P2-C3	97.3
C1-P2-N4	105.4
C3-P2-N4	101.9
P2-N4-C5	124.1
P2-N4-C21	118.3
C5-N4-C21	113.2
N4-C5-C6	112.2
C5-C6-C7	113.7
C6-C7-C8	106.1
C6-C7-C14	109.8
C6-C7-C20	108.1
C8-C7-C14	112.9
C8-C7-C20	112.0
C14-C7-C20	107.8

CP(C)N1CC[C@]2(C(=O)OC(N)=O)CCC[C@@H](NN)[C@@H]2C1

bond	length (Å)
C1-P2	1.833
P2-C3	1.832
P2-N4	1.748
N4-C5	1.463
C5-C6	1.520
C6-C7	1.544
C7-C8	1.520
C8=O9	1.205
C8-O10	1.365
O10-C11	1.392
C11-N12	1.346
C11=O13	1.202
C7-C14	1.533
C14-C15	1.525
C15-C16	1.525
C16-C17	1.525
C17-N18	1.464
N18-N19	1.433
C17-C20	1.531
C20-C21	1.526
C21-N4	1.464
C20-C7	1.542
C1-H22	1.088
C1-H23	1.091
C1-H24	1.090
C3-H25	1.090
C3-H26	1.088
C3-H27	1.091
C5-H28	1.089
C5-H29	1.100
C6-H30	1.091
C6-H31	1.093
N12-H32	1.008
N12-H33	1.004
C14-H34	1.090
C14-H35	1.091
C15-H36	1.090
C15-H37	1.091
C16-H38	1.092
C16-H39	1.094
C17-H40	1.098
N18-H41	1.013
N19-H42	1.012
N19-H43	1.012
C20-H44	1.090
C21-H45	1.101
C21-H46	1.090

angle	value (degrees)
C1-P2-C3	97.4
C1-P2-N4	98.9
C3-P2-N4	99.0
P2-N4-C5	112.0
P2-N4-C21	111.9
C5-N4-C21	109.2
N4-C5-C6	110.0
C5-C6-C7	112.6
C6-C7-C8	105.0
C6-C7-C14	111.2
C6-C7-C20	108.7
C8-C7-C14	108.0
C8-C7-C20	112.6
C14-C7-C20	111.3

NCC1(CCC(F)F)CCCCCC1

bond	length (Å)
N1-C2	1.455
C2-C3	1.544
C3-C4	1.537
C4-C5	1.525
C5-C6	1.502
C6-F7	1.364
C6-F8	1.360
C3-C9	1.537
C9-C10	1.531
C10-C11	1.528
C11-C12	1.524
C12-C13	1.528
C13-C14	1.531
C14-C3	1.536
N1-H15	1.011
N1-H16	1.010
C2-H17	1.093
C2-H18	1.092
C4-H19	1.093
C4-H20	1.095
C5-H21	1.091
C5-H22	1.090
C6-H23	1.090
C9-H24	1.094
C9-H25	1.093
C10-H26	1.094
C10-H27	1.091
C11-H28	1.092
C11-H29	1.094
C12-H30	1.094
C12-H31	1.092
C13-H32	1.091
C13-H33	1.094
C14-H34	1.092
C14-H35	1.095

angle	value (degrees)
N1-C2-C3	118.5
C2-C3-C4	110.7
C2-C3-C9	110.0
C2-C3-C14	106.4
C4-C3-C9	106.6
C4-C3-C14	111.0
C9-C3-C14	112.2
C3-C4-C5	116.2
C4-C5-C6	111.3
C5-C6-F7	110.2
C5-C6-F8	110.4
F7-C6-F8	106.7
C3-C9-C10	116.8
C9-C10-C11	113.1

COCCC(=O)NCC1CCC1

bond	length (Å)
C1-O2	1.410
O2-C3	1.415
C3-C4	1.517
C4-C5	1.517
C5=O6	1.220
C5-N7	1.358
N7-C8	1.449
C8-C9	1.518
C9-C10	1.547
C10-C11	1.545
C11-C12	1.544
C12-C9	1.545
C1-H13	1.094
C1-H14	1.086
C1-H15	1.094
C3-H16	1.095
C3-H17	1.096
C4-H18	1.090
C4-H19	1.087
N7-H20	1.006
C8-H21	1.091
C8-H22	1.088
C9-H23	1.092
C10-H24	1.091
C10-H25	1.088
C11-H26	1.088
C11-H27	1.089
C12-H28	1.087
C12-H29	1.089

angle	value (degrees)
C1-O2-C3	111.7
O2-C3-C4	108.4
C3-C4-C5	110.9
C4-C5-O6	121.8
C4-C5-N7	114.6
O6-C5-N7	123.5
C5-N7-C8	121.5
N7-C8-C9	113.4
C8-C9-C10	119.9
C8-C9-C12	120.1
C10-C9-C12	88.1
C9-C10-C11	88.0
C10-C11-C12	88.2
C11-C12-C9	88.1